Bond dissociation enthalpy by substituent (computed, gas phase, 298.15 K, machine-learned potential, ±0.5 kcal/mol)

| substituent | molecule | product | bond dissociation enthalpy (kcal/mol) |
| --- | --- | --- | --- |
| dimethylphosphino | CP(C)CC(=O)OC(=O)CC#N | CP(C)CC(=O)O[C]=O + [CH2]C#N | 79.3 |
| H | CC(=O)OC(=O)CC#N | CC(=O)O[C]=O + [CH2]C#N | 79.5 |
| cyano | N#CCC(=O)OC(=O)CC#N | [CH2]C#N + N#CCC(=O)O[C]=O | 80.1 |
| formyl | N#CCC(=O)OC(=O)CC=O | [CH2]C#N + O=[C]OC(=O)CC=O | 80.6 |
| 2-thienyl | N#CCC(=O)OC(=O)Cc1cccs1 | [CH2]C#N + O=[C]OC(=O)Cc1cccs1 | 81.0 |